Tautomeric equilibria, calculated (gas phase, 298.15 K, ±0.5 kcal/mol):

tautomer A	tautomer B	ΔH (A to B) (kcal/mol)	ΔG (A to B) (kcal/mol)	B at equilibrium (%)
CC(C)(C)c1c[nH]c(S)n1	CC(C)(C)c1c[nH]c(=S)[nH]1	-6.1	-5.0	>99
CC(C)(C)c1c[nH]c(S)n1	CC(C)(C)c1cnc(S)[nH]1	1.3	1.3	10
CC(C)(C)c1c[nH]c([N+](=O)[O-])n1	CC(C)(C)c1cnc([N+](=O)[O-])[nH]1	0.8	0.8	21
CC(C)(C)c1c[nH]cn1	CC(C)(C)c1cnc[nH]1	1.4	1.3	10
CC(C)(C)c1nc(C#N)c[nH]1	CC(C)(C)c1ncc(C#N)[nH]1	0.7	0.6	26
CC(C)(C)c1nc(C(F)(F)F)c[nH]1	CC(C)(C)c1ncc(C(F)(F)F)[nH]1	1.8	1.6	6
CC(C)(C)c1nc(C(N)=O)c[nH]1	CC(C)(C)c1nc(C(=N)O)c[nH]1	12.7	13.4	<1
CC(C)(C)c1nc(C(N)=O)c[nH]1	CC(C)(C)C1=NC(C(=N)O)C=N1	31.6	31.9	<1
CC(C)(C)c1nc(C(N)=O)c[nH]1	CC(C)(C)C1=NC(C(N)=O)C=N1	18.1	18.2	<1
CC(C)(C)c1nc(C(N)=O)c[nH]1	CC(C)(C)C1=NC(=C(N)O)C=N1	20.3	20.4	<1